Conformers of OCC[C@H]1CSCCC[C@H]2NCC[C@@H]12, computed (isolated molecules, atoms numbered as in the SMILES, hydrogens last, from a machine-learned potential, ±0.004 eV)

| conformer | shape | energy above the lowest (eV) |
| --- | --- | --- |
| 1 | H15-O1-C2-C3 56°; O1-C2-C3-C4 -94°; C2-C3-C4-C5 -58°; hydrogen bond O1-H···N11 1.78 Å | 0.000 |
| 2 | H15-O1-C2-C3 178°; O1-C2-C3-C4 56°; C2-C3-C4-C5 56° | 0.038 |
| 3 | H15-O1-C2-C3 -69°; O1-C2-C3-C4 61°; C2-C3-C4-C5 58° | 0.069 |
| 4 | H15-O1-C2-C3 -55°; O1-C2-C3-C4 177°; C2-C3-C4-C5 61° | 0.070 |
| 5 | H15-O1-C2-C3 176°; O1-C2-C3-C4 172°; C2-C3-C4-C5 60° | 0.078 |